Bond lengths and angles, computed (gas phase, atoms numbered as in the SMILES, hydrogens last)

**C1C[C@H]2CNCS[C@H]2CCO1**

{"bond": "C1-C2", "length_angstrom": 1.523}
{"bond": "C2-C3", "length_angstrom": 1.539}
{"bond": "C3-C4", "length_angstrom": 1.534}
{"bond": "C4-N5", "length_angstrom": 1.455}
{"bond": "N5-C6", "length_angstrom": 1.439}
{"bond": "C6-S7", "length_angstrom": 1.823}
{"bond": "S7-C8", "length_angstrom": 1.823}
{"bond": "C8-C9", "length_angstrom": 1.532}
{"bond": "C9-C10", "length_angstrom": 1.524}
{"bond": "C10-O11", "length_angstrom": 1.411}
{"bond": "O11-C1", "length_angstrom": 1.416}
{"bond": "C8-C3", "length_angstrom": 1.536}

{"angle": "C2-C1-O11", "value_degrees": 112.5}
{"angle": "C1-C2-C3", "value_degrees": 117.8}
{"angle": "C2-C3-C4", "value_degrees": 107.3}
{"angle": "C2-C3-C8", "value_degrees": 113.6}
{"angle": "C4-C3-C8", "value_degrees": 113.2}
{"angle": "C3-C4-N5", "value_degrees": 116.9}
{"angle": "C4-N5-C6", "value_degrees": 111.8}
{"angle": "N5-C6-S7", "value_degrees": 114.4}
{"angle": "C6-S7-C8", "value_degrees": 98.4}
{"angle": "S7-C8-C9", "value_degrees": 113.5}
{"angle": "S7-C8-C3", "value_degrees": 110.7}
{"angle": "C9-C8-C3", "value_degrees": 114.6}
{"angle": "C8-C9-C10", "value_degrees": 112.6}
{"angle": "C9-C10-O11", "value_degrees": 115.4}

**C1C[C@H]2CNCS[C@@H]2CCO1**

{"bond": "C1-C2", "length_angstrom": 1.523}
{"bond": "C2-C3", "length_angstrom": 1.533}
{"bond": "C3-C4", "length_angstrom": 1.537}
{"bond": "C4-N5", "length_angstrom": 1.454}
{"bond": "N5-C6", "length_angstrom": 1.438}
{"bond": "C6-S7", "length_angstrom": 1.820}
{"bond": "S7-C8", "length_angstrom": 1.821}
{"bond": "C8-C9", "length_angstrom": 1.528}
{"bond": "C9-C10", "length_angstrom": 1.520}
{"bond": "C10-O11", "length_angstrom": 1.415}
{"bond": "O11-C1", "length_angstrom": 1.413}
{"bond": "C8-C3", "length_angstrom": 1.534}

{"angle": "C2-C1-O11", "value_degrees": 114.7}
{"angle": "C1-C2-C3", "value_degrees": 115.2}
{"angle": "C2-C3-C4", "value_degrees": 107.3}
{"angle": "C2-C3-C8", "value_degrees": 110.5}
{"angle": "C4-C3-C8", "value_degrees": 111.6}
{"angle": "C3-C4-N5", "value_degrees": 117.4}
{"angle": "C4-N5-C6", "value_degrees": 112.2}
{"angle": "N5-C6-S7", "value_degrees": 114.2}
{"angle": "C6-S7-C8", "value_degrees": 97.9}
{"angle": "S7-C8-C9", "value_degrees": 105.1}
{"angle": "S7-C8-C3", "value_degrees": 112.2}
{"angle": "C9-C8-C3", "value_degrees": 115.3}
{"angle": "C8-C9-C10", "value_degrees": 116.2}
{"angle": "C9-C10-O11", "value_degrees": 110.9}

**C(/Cc1ccccc1)=N/COc1ccccc1**

{"bond": "C1-C2", "length_angstrom": 1.508}
{"bond": "C2-C3", "length_angstrom": 1.510}
{"bond": "C3:C4", "length_angstrom": 1.396}
{"bond": "C4:C5", "length_angstrom": 1.389}
{"bond": "C5:C6", "length_angstrom": 1.392}
{"bond": "C6:C7", "length_angstrom": 1.389}
{"bond": "C7:C8", "length_angstrom": 1.392}
{"bond": "C1=N9", "length_angstrom": 1.272}
{"bond": "N9-C10", "length_angstrom": 1.457}
{"bond": "C10-O11", "length_angstrom": 1.416}
{"bond": "O11-C12", "length_angstrom": 1.369}
{"bond": "C12:C13", "length_angstrom": 1.394}
{"bond": "C13:C14", "length_angstrom": 1.387}
{"bond": "C14:C15", "length_angstrom": 1.393}
{"bond": "C15:C16", "length_angstrom": 1.388}
{"bond": "C16:C17", "length_angstrom": 1.394}
{"bond": "C8:C3", "length_angstrom": 1.393}
{"bond": "C17:C12", "length_angstrom": 1.391}

{"angle": "C2-C1-N9", "value_degrees": 129.8}
{"angle": "C1-C2-C3", "value_degrees": 110.4}
{"angle": "C2-C3-C4", "value_degrees": 120.1}
{"angle": "C2-C3-C8", "value_degrees": 120.9}
{"angle": "C4-C3-C8", "value_degrees": 118.9}
{"angle": "C3-C4-C5", "value_degrees": 120.5}
{"angle": "C4-C5-C6", "value_degrees": 120.2}
{"angle": "C5-C6-C7", "value_degrees": 119.6}
{"angle": "C6-C7-C8", "value_degrees": 120.0}
{"angle": "C7-C8-C3", "value_degrees": 120.7}
{"angle": "C1-N9-C10", "value_degrees": 118.5}
{"angle": "N9-C10-O11", "value_degrees": 114.5}
{"angle": "C10-O11-C12", "value_degrees": 116.9}
{"angle": "O11-C12-C13", "value_degrees": 115.6}